Computed dissociation curves (gas phase, molecules kept rigid in the shapes that they have in contact, zero with the same shapes far apart, ±0.004 eV):

C/N=N/CF and Cl, N···Cl:

distance (Å): interaction energy (eV)
2.79: -0.103
2.99: -0.247
3.19: -0.280
3.39: -0.262
3.59: -0.225
3.89: -0.166
4.19: -0.117
4.69: -0.063
5.19: -0.033
6.19: -0.010
7.19: -0.003
9.19: 0.000

N#C[SiH2]CCO and ClC(Cl)Cl, Si···Cl:

3.40: -0.135
3.60: -0.226
3.80: -0.248
4.00: -0.235
4.20: -0.207
4.50: -0.160
4.80: -0.118
5.30: -0.069
5.80: -0.040
6.80: -0.014
7.80: -0.005
9.80: -0.001

OC[C@@H](Br)CF and F, O···H:

1.29: -0.026
1.49: -0.335
1.69: -0.396
1.89: -0.366
2.09: -0.309
2.39: -0.224
2.69: -0.159
3.19: -0.091
3.69: -0.056
4.69: -0.024
5.69: -0.012
7.69: -0.005